Bond lengths and angles, computed (gas phase, atoms numbered as in the SMILES, hydrogens last)

**CC(=O)OCC[C@H](C)C=O**

bond: length (Å)
- C1-C2: 1.500
- C2=O3: 1.204
- C2-O4: 1.345
- O4-C5: 1.442
- C5-C6: 1.515
- C6-C7: 1.521
- C7-C8: 1.531
- C7-C9: 1.507
- C9=O10: 1.207

angle: value (degrees)
- C1-C2-O3: 125.4
- C1-C2-O4: 110.8
- O3-C2-O4: 123.8
- C2-O4-C5: 115.8
- O4-C5-C6: 111.4
- C5-C6-C7: 113.8
- C6-C7-C8: 111.9
- C6-C7-C9: 112.7
- C8-C7-C9: 107.8
- C7-C9-O10: 125.0

**CC(=O)OCC[C@H](C)N**

bond: length (Å)
- C1-C2: 1.500
- C2=O3: 1.207
- C2-O4: 1.341
- O4-C5: 1.444
- C5-C6: 1.513
- C6-C7: 1.524
- C7-C8: 1.518
- C7-N9: 1.462

angle: value (degrees)
- C1-C2-O3: 124.9
- C1-C2-O4: 110.8
- O3-C2-O4: 124.4
- C2-O4-C5: 117.4
- O4-C5-C6: 110.7
- C5-C6-C7: 114.8
- C6-C7-C8: 109.9
- C6-C7-N9: 109.5
- C8-C7-N9: 109.1

**C[C@H](Br)CCC(C)(C)C**

bond: length (Å)
- C1-C2: 1.513
- C2-Br3: 1.967
- C2-C4: 1.517
- C4-C5: 1.522
- C5-C6: 1.535
- C6-C7: 1.528
- C6-C8: 1.528
- C6-C9: 1.527

angle: value (degrees)
- C1-C2-Br3: 108.3
- C1-C2-C4: 113.1
- Br3-C2-C4: 110.0
- C2-C4-C5: 113.7
- C4-C5-C6: 116.0
- C5-C6-C7: 107.6
- C5-C6-C8: 110.7
- C5-C6-C9: 111.1
- C7-C6-C8: 108.8
- C7-C6-C9: 108.9
- C8-C6-C9: 109.6

**C[C@H](Br)CCN(C)C**

bond: length (Å)
- C1-C2: 1.512
- C2-Br3: 1.967
- C2-C4: 1.516
- C4-C5: 1.521
- C5-N6: 1.456
- N6-C7: 1.451
- N6-C8: 1.452

angle: value (degrees)
- C1-C2-Br3: 108.6
- C1-C2-C4: 113.0
- Br3-C2-C4: 109.6
- C2-C4-C5: 114.0
- C4-C5-N6: 112.7
- C5-N6-C7: 111.5
- C5-N6-C8: 110.2
- C7-N6-C8: 109.8

**C[C@H](Br)CCS(C)(=O)=O**

bond: length (Å)
- C1-C2: 1.512
- C2-Br3: 1.967
- C2-C4: 1.519
- C4-C5: 1.525
- C5-S6: 1.778
- S6-C7: 1.765
- S6=O8: 1.436
- S6=O9: 1.435

angle: value (degrees)
- C1-C2-Br3: 108.8
- C1-C2-C4: 111.9
- Br3-C2-C4: 109.3
- C2-C4-C5: 115.3
- C4-C5-S6: 110.9
- C5-S6-C7: 103.3
- C5-S6-O8: 108.8
- C5-S6-O9: 108.0
- C7-S6-O8: 108.0
- C7-S6-O9: 108.3
- O8-S6-O9: 119.4